Distorted molecules, computed positions (Å) and forces (kJ/mol/Å, ±0.9). Atoms in the order of the SMILES, hydrogens last

## O=CCC(=O)/C=C(\O)Cc1ccccc1

Energy above the relaxed shape: 528.0 kJ/mol

Positions:
O1 0.650 -4.412 2.125
C2 0.524 -4.286 0.896
C3 1.304 -3.002 0.115
C4 0.111 -2.510 -0.834
O5 -0.486 -3.201 -1.565
C6 -0.096 -0.964 -0.633
C7 -1.098 -0.363 -1.386
O8 -1.754 -1.126 -2.283
C9 -1.434 1.036 -1.271
C10 -0.536 1.859 -0.285
C11 -1.033 2.060 1.125
C12 -0.310 2.627 2.108
C13 0.800 3.199 1.550
C14 1.440 3.172 0.393
C15 0.634 2.473 -0.582
H16 -0.244 -4.797 0.250
H17 1.868 -3.497 -0.483
H18 1.660 -2.451 0.807
H19 0.514 -0.502 0.097
H20 -1.439 -1.875 -2.340
H21 -1.244 1.520 -2.215
H22 -2.418 1.071 -0.986
H23 -1.928 1.470 1.453
H24 -0.687 2.665 3.038
H25 1.410 3.764 2.526
H26 2.285 3.564 0.107
H27 1.054 2.396 -1.473

Forces:
O1 -39.6 -24.9 -313.8
C2 70.2 232.9 200.2
C3 -909.4 -425.0 -129.7
C4 341.6 537.3 417.5
O5 -144.8 -247.0 -206.9
C6 -174.7 -243.7 -197.3
C7 283.4 -298.4 115.3
O8 -547.4 1305.4 70.7
C9 297.8 185.8 19.3
C10 -254.3 -13.7 288.0
C11 -172.1 -343.2 -230.5
C12 -3.0 -26.5 -488.8
C13 469.3 397.1 806.9
C14 -631.3 -340.9 -155.7
C15 30.7 53.5 273.5
H16 72.3 -7.2 59.3
H17 425.7 -262.4 -358.5
H18 238.9 397.3 411.3
H19 20.8 55.4 35.9
H20 486.6 -1160.0 -59.0
H21 -56.1 4.9 -66.2
H22 -246.5 64.1 47.1
H23 48.0 64.9 -74.1
H24 -52.4 45.0 304.9
H25 -112.3 -114.0 -280.1
H26 416.5 213.2 -85.3
H27 142.2 -50.2 -404.1

## CC(=O)OCC(=O)C[N+](=O)[O-]

Energy above the relaxed shape: 20.2 kJ/mol

Positions:
C1 -0.480 0.755 2.460
C2 -0.507 -0.270 1.340
O3 0.033 -1.371 1.377
O4 -1.104 0.224 0.252
C5 -1.255 -0.714 -0.816
C6 0.098 -1.094 -1.474
O7 0.162 -2.063 -2.170
C8 1.332 -0.240 -1.185
N9 1.035 1.231 -1.188
O10 1.518 1.846 -0.244
O11 0.272 1.595 -2.056
H12 -1.485 1.083 2.646
H13 0.108 1.606 2.094
H14 -0.058 0.299 3.337
H15 -1.836 -0.228 -1.560
H16 -1.695 -1.665 -0.484
H17 1.800 -0.531 -0.272
H18 2.031 -0.372 -2.052

Forces:
C1 16.2 -42.0 -99.0
C2 126.3 -73.8 96.6
O3 -90.8 124.7 -20.5
O4 -46.1 -33.3 -34.2
C5 130.8 -70.3 22.8
C6 -64.6 63.0 76.7
O7 17.2 -35.4 -35.2
C8 53.2 -0.6 -215.3
N9 -0.1 -173.7 145.2
O10 -30.3 71.2 -75.3
O11 7.3 88.3 -14.0
H12 -39.4 24.2 12.9
H13 -9.7 -17.7 26.1
H14 21.7 0.4 21.5
H15 -61.3 34.7 -46.8
H16 1.0 46.5 -3.6
H17 23.7 1.4 60.3
H18 -55.1 -7.6 81.8